Computed geometry and vibrations (gas phase, Å, at the energy minimum)

Br/C=C\CCc1ccccc1, C10H11Br

22
Br/C=C\CCc1ccccc1 C10H11Br
C 0.0639 0.3876 1.7223
C 2.2530 -1.4457 -0.2865
H 1.9206 0.9955 0.8004
Br 2.3704 -0.2002 -1.6968
C -2.0127 0.3890 -2.0476
H -0.1066 1.3256 2.2526
H -0.4393 2.4906 0.0946
C -1.4947 1.5716 -1.5300
C -1.2378 -0.7876 -0.0927
C -0.7060 0.3891 0.4312
H -1.1393 -1.7099 0.4653
C -1.8854 -0.7908 -1.3239
C 1.9239 -1.1269 0.9616
H -1.5948 2.4948 -2.0836
H -2.2885 -1.7139 -1.7165
H 1.8761 -1.9574 1.6593
H 2.0963 0.3760 2.4405
C -0.8461 1.5681 -0.3012
C 1.5782 0.2255 1.4914
H -2.5145 0.3884 -3.0046
H 2.4748 -2.4516 -0.6037
H -0.2915 -0.4180 2.3679

Vibrational wavenumbers, cm⁻¹: 25, 40, 75, 101, 202, 223, 309, 350, 410, 468, 499, 510, 573, 629, 681, 709, 713, 765, 780, 855, 874, 917, 942, 963, 984, 1003, 1019, 1027, 1043, 1051, 1104, 1161, 1174, 1199, 1222, 1237, 1262, 1322, 1336, 1356, 1367, 1382, 1488, 1491, 1495, 1534, 1633, 1655, 1673, 3038, 3044, 3086, 3102, 3141, 3165, 3172, 3185, 3194, 3207, 3228
Zero-point energy: 113.5 kcal/mol
Entropy at 298.15 K (vibrations below 60 cm^-1 counted as 60): 431.1 J/(mol K)
Rotational constants (GHz): 1.084, 0.631, 0.496

BrC/C=C\c1ccncc1, C8H8BrN

18
BrC/C=C\c1ccncc1 C8H8BrN
H 0.1332 -1.6374 1.8353
C 0.6096 -1.6582 -0.8497
C -0.7989 0.2597 -0.7952
C 0.1146 -0.6608 1.3661
H 1.0987 2.3668 2.2860
H 0.3204 0.2484 3.2289
H -1.3610 1.0216 -0.2736
H 0.9692 -2.4128 -2.8261
C 0.2499 0.4099 2.1609
C 0.4734 -1.6574 -2.2304
H 0.5652 1.9136 0.6497
Br -1.3173 2.7860 2.0206
N -0.2526 -0.7617 -2.9054
C -0.0235 -0.6673 -0.0978
C -0.8772 0.1686 -2.1799
C 0.3624 1.8176 1.7097
H -1.4770 0.8784 -2.7346
H 1.2109 -2.4149 -0.3647

Vibrational wavenumbers, cm⁻¹: 44, 55, 128, 153, 246, 315, 388, 407, 460, 525, 624, 660, 679, 755, 781, 815, 859, 896, 918, 987, 997, 1006, 1010, 1037, 1093, 1110, 1166, 1221, 1240, 1245, 1248, 1290, 1363, 1434, 1445, 1496, 1531, 1595, 1644, 1692, 3113, 3157, 3174, 3175, 3176, 3189, 3194, 3199
Zero-point energy: 88.5 kcal/mol
Entropy at 298.15 K (vibrations below 60 cm^-1 counted as 60): 405.5 J/(mol K)
Rotational constants (GHz): 2.300, 0.431, 0.375

C#C/C=C\C, C5H6

11
C#C/C=C\C C5H6
C -0.7495 0.4601 -0.7100
H -1.3976 0.8489 -1.4856
H 0.5102 -0.3975 -2.1522
C 2.0786 -1.3239 0.5435
C 0.3247 -0.2425 -1.0980
C 1.2667 -0.8202 -0.1959
C -1.1252 0.7497 0.7034
H 2.7888 -1.7665 1.1962
H -2.1090 0.3373 0.9302
H -0.4028 0.3288 1.3984
H -1.1847 1.8258 0.8701

Vibrational wavenumbers, cm⁻¹: 136, 155, 265, 367, 491, 618, 648, 657, 739, 909, 970, 980, 1065, 1125, 1258, 1400, 1437, 1491, 1494, 1676, 2155, 3037, 3097, 3136, 3166, 3188, 3463
Zero-point energy: 55.9 kcal/mol
Entropy at 298.15 K (vibrations below 60 cm^-1 counted as 60): 313.2 J/(mol K)
Rotational constants (GHz): 11.900, 3.389, 2.681

C#C/C=C\CC(=O)OC, C7H8O2

17
C#C/C=C\CC(=O)OC C7H8O2
C -1.9917 -2.3126 0.2111
H -1.2032 0.9926 -0.5977
C 0.8641 0.8380 -0.2751
C -2.6137 -2.5267 1.2243
C 2.2364 2.3725 0.8209
H -0.0498 -0.8503 -2.1741
H 3.0452 1.6532 0.9149
H 2.1784 3.0032 1.7000
O 0.9757 1.6962 0.7499
C -0.5050 0.2058 -0.2959
C -0.5830 -0.9474 -1.2389
H -1.2785 -2.8618 -1.7334
C -1.2642 -2.0744 -0.9924
O 1.7430 0.6341 -1.0721
H 2.3941 2.9706 -0.0726
H -0.7880 -0.0800 0.7157
H -3.1598 -2.7130 2.1154

Vibrational wavenumbers, cm⁻¹: 25, 34, 108, 151, 165, 177, 264, 329, 333, 434, 493, 587, 624, 637, 658, 727, 760, 918, 931, 951, 993, 1033, 1101, 1186, 1207, 1217, 1234, 1258, 1367, 1432, 1457, 1480, 1497, 1509, 1676, 1798, 2156, 3034, 3067, 3112, 3150, 3182, 3182, 3204, 3462
Zero-point energy: 83.3 kcal/mol
Entropy at 298.15 K (vibrations below 60 cm^-1 counted as 60): 411.5 J/(mol K)
Rotational constants (GHz): 3.923, 0.744, 0.650

C#C/C=C\CC(C)=O, C7H8O

16
C#C/C=C\CC(C)=O C7H8O
H -2.3378 -0.2859 0.6492
C 0.5840 2.0755 -1.9570
O 0.0197 -2.0164 2.0358
C -1.4692 0.8104 -0.8990
H 1.5323 -2.5372 0.0644
C 1.3153 -1.4747 0.1063
C 0.3371 -1.1885 1.2128
H 1.4060 2.5879 -2.3916
C -0.2675 0.2102 1.2292
C -0.3565 1.5005 -1.4627
H -2.3662 0.7598 -1.5009
H -0.5767 0.4250 2.2503
H 2.2351 -0.9201 0.2982
H 0.4708 0.9412 0.9006
H 0.9241 -1.1216 -0.8477
C -1.4504 0.2339 0.3121

Vibrational wavenumbers, cm⁻¹: 43, 50, 138, 146, 160, 293, 334, 388, 491, 528, 611, 626, 648, 660, 750, 828, 906, 929, 987, 990, 1049, 1089, 1176, 1243, 1272, 1306, 1397, 1417, 1469, 1482, 1486, 1661, 1776, 2156, 3043, 3064, 3114, 3128, 3165, 3176, 3193, 3461
Zero-point energy: 79.8 kcal/mol
Entropy at 298.15 K (vibrations below 60 cm^-1 counted as 60): 390.5 J/(mol K)
Rotational constants (GHz): 3.853, 1.247, 1.043

C#C/C=C/CC1CC1, C8H10

18
C#C/C=C/CC1CC1 C8H10
H -1.1420 0.2597 1.0201
C 2.6270 0.9670 -0.3801
C 1.5494 1.7762 0.2921
C -3.1347 -1.2486 0.0954
C -1.7360 -1.3668 -0.1547
H 1.1854 -0.7994 1.0380
H 3.2287 0.3210 0.2425
H 0.8454 -1.5248 -0.5277
H 0.7480 0.8245 -1.5257
H -1.4261 -2.1719 -0.8107
C -0.8175 -0.5468 0.3719
C 1.1850 0.5966 -0.5626
H -5.3706 -1.1070 0.4566
C -4.3252 -1.1751 0.2863
H 1.3485 2.7660 -0.0871
H 1.4374 1.6671 1.3614
C 0.6478 -0.6508 0.0963
H 3.1495 1.4131 -1.2118

Vibrational wavenumbers, cm⁻¹: 65, 73, 116, 172, 248, 292, 388, 417, 464, 570, 617, 655, 776, 806, 821, 839, 907, 934, 977, 987, 1041, 1052, 1076, 1096, 1140, 1162, 1203, 1226, 1255, 1294, 1326, 1352, 1419, 1472, 1483, 1518, 1685, 2158, 3017, 3071, 3141, 3147, 3156, 3162, 3164, 3228, 3241, 3463
Zero-point energy: 95.6 kcal/mol
Entropy at 298.15 K (vibrations below 60 cm^-1 counted as 60): 383.3 J/(mol K)
Rotational constants (GHz): 8.178, 0.752, 0.718